Calculated forces (±0.009 eV/Å), one bond to hydrogen stretched or pressed. Atoms in the order of the SMILES, hydrogens last

molecule	bond	relaxed length (Å)	length (Å)	force on H, away from its neighbour (eV/Å)	energy above the relaxed shape (eV)
C=C(CO/C=C\Cc1ccccc1)C(=O)OC	C9–H26	1.082	1.190	-2.774	0.167
CC(=O)OC(=O)/C=C/[C@H](O)C(N)=O	C1–H15	1.089	1.414	-4.562	1.004
C/N=C/Br	C1–H5	1.094	1.202	-2.530	0.153
CCC1=CCC[C@H]1c1ccc(C(F)(F)F)cc1	C5–H24	1.090	1.416	-4.348	0.967